**Computed bonds broken and formed (isolated molecules, 298.15 K, bond dissociation enthalpies in kJ/mol, ±3 kJ/mol)**

N#Cc1ccc(C(O)CC(=O)CBr)cc1 + N (ammonia) -> NC(=O)CBr + CC(O)c1ccc(C#N)cc1; broken C-C in N#Cc1ccc(C(O)CC(=O)CBr)cc1 361.6, N-H in N (ammonia) 448.6; formed C-N in NC(=O)CBr 415.4, C-H in CC(O)c1ccc(C#N)cc1 431.0; ΔH 810.2 - 846.4 = -36.2 kJ/mol

COC(NC(=O)c1ccccc1)C(N)=O + F (hydrogen fluoride) -> NF + COC(C=O)NC(=O)c1ccccc1; broken N-C in COC(NC(=O)c1ccccc1)C(N)=O 437.8, F-H in F (hydrogen fluoride) 570.3; formed N-F in NF 291.8, C-H in COC(C=O)NC(=O)c1ccccc1 388.4; ΔH 1008.1 - 680.2 = 327.9 kJ/mol